Tautomers (calculated, isolated molecules, 298.15 K, from a machine-learned potential, ±0.4 kcal/mol):

{"tautomer_a": "COCCSC(=O)CS", "tautomer_b": "COCCSC(O)=CS", "delta_h_a_to_b_kcal_per_mol": 13.3, "delta_g_a_to_b_kcal_per_mol": 14.4, "b_at_equilibrium": "<1"}
{"tautomer_a": "COCCSC(=O)CS", "tautomer_b": "COCCSC(O)C=S", "delta_h_a_to_b_kcal_per_mol": 21.6, "delta_g_a_to_b_kcal_per_mol": 22.4, "b_at_equilibrium": "<1"}
{"tautomer_a": "COCSC(C)=O", "tautomer_b": "C=C(O)SCOC", "delta_h_a_to_b_kcal_per_mol": 17.9, "delta_g_a_to_b_kcal_per_mol": 18.9, "b_at_equilibrium": "<1"}
{"tautomer_a": "CS(=O)CSC(=O)CN", "tautomer_b": "CS(=O)CSC(O)=CN", "delta_h_a_to_b_kcal_per_mol": 6.1, "delta_g_a_to_b_kcal_per_mol": 7.7, "b_at_equilibrium": "<1"}
{"tautomer_a": "CS(=O)CSC(=O)CN", "tautomer_b": "CS(=O)CSC(O)C=N", "delta_h_a_to_b_kcal_per_mol": 12.9, "delta_g_a_to_b_kcal_per_mol": 14.5, "b_at_equilibrium": "<1"}
{"tautomer_a": "CSC(=O)CC#N", "tautomer_b": "CSC(O)=CC#N", "delta_h_a_to_b_kcal_per_mol": 11.4, "delta_g_a_to_b_kcal_per_mol": 11.7, "b_at_equilibrium": "<1"}
{"tautomer_a": "CSC(=O)CC(F)F", "tautomer_b": "CSC(O)=CC(F)F", "delta_h_a_to_b_kcal_per_mol": 19.6, "delta_g_a_to_b_kcal_per_mol": 19.9, "b_at_equilibrium": "<1"}
{"tautomer_a": "CSC(=O)CC1CC1", "tautomer_b": "CSC(O)=CC1CC1", "delta_h_a_to_b_kcal_per_mol": 18.6, "delta_g_a_to_b_kcal_per_mol": 19.0, "b_at_equilibrium": "<1"}